Computed dissociation curves (gas phase, molecules kept rigid in the shapes that they have in contact, zero with the same shapes far apart, ±0.004 eV)

[OH3+] and C1CCCCC1, H···C

| distance (Å) | interaction energy (eV) |
| --- | --- |
| 1.49 | -0.314 |
| 1.69 | -0.665 |
| 1.89 | -0.744 |
| 2.09 | -0.701 |
| 2.29 | -0.613 |
| 2.59 | -0.470 |
| 2.89 | -0.352 |
| 3.39 | -0.219 |
| 3.89 | -0.143 |
| 4.89 | -0.068 |
| 5.89 | -0.036 |
| 7.89 | -0.014 |

[Br-] and C=CC=O, Br···H

| distance (Å) | interaction energy (eV) |
| --- | --- |
| 2.19 | -0.435 |
| 2.39 | -0.536 |
| 2.59 | -0.560 |
| 2.79 | -0.544 |
| 2.99 | -0.509 |
| 3.29 | -0.443 |
| 3.59 | -0.378 |
| 4.09 | -0.286 |
| 4.59 | -0.219 |
| 5.59 | -0.133 |
| 6.59 | -0.083 |
| 8.59 | -0.042 |

OC=O and CC(N)=O, H···O

| distance (Å) | interaction energy (eV) |
| --- | --- |
| 1.23 | -0.174 |
| 1.43 | -0.712 |
| 1.63 | -0.823 |
| 1.83 | -0.767 |
| 2.03 | -0.658 |
| 2.33 | -0.491 |
| 2.63 | -0.357 |
| 3.13 | -0.213 |
| 3.63 | -0.133 |
| 4.63 | -0.061 |
| 5.63 | -0.031 |
| 7.63 | -0.012 |

ClC1=CC1 and CC#N, Cl···C

| distance (Å) | interaction energy (eV) |
| --- | --- |
| 3.47 | -0.074 |
| 3.67 | -0.136 |
| 3.87 | -0.150 |
| 4.07 | -0.142 |
| 4.27 | -0.126 |
| 4.57 | -0.100 |
| 4.87 | -0.078 |
| 5.37 | -0.051 |
| 5.87 | -0.034 |
| 6.87 | -0.017 |
| 7.87 | -0.010 |
| 9.87 | -0.004 |

CNC and CCCC, C···C

| distance (Å) | interaction energy (eV) |
| --- | --- |
| 3.30 | -0.046 |
| 3.50 | -0.110 |
| 3.70 | -0.124 |
| 3.90 | -0.116 |
| 4.10 | -0.100 |
| 4.40 | -0.074 |
| 4.70 | -0.053 |
| 5.20 | -0.030 |
| 5.70 | -0.018 |
| 6.70 | -0.007 |
| 7.70 | -0.003 |
| 9.70 | -0.001 |

C=CCN=C=O and C1CCOC1, C···O

| distance (Å) | interaction energy (eV) |
| --- | --- |
| 2.47 | -0.166 |
| 2.67 | -0.265 |
| 2.87 | -0.288 |
| 3.07 | -0.275 |
| 3.27 | -0.247 |
| 3.57 | -0.199 |
| 3.87 | -0.156 |
| 4.37 | -0.102 |
| 4.87 | -0.067 |
| 5.87 | -0.031 |
| 6.87 | -0.017 |
| 8.87 | -0.006 |